Relaxed molecules: computed positions (Å); atoms in no particular order

{"atoms": ["H", "H", "H", "F", "C", "N", "C", "C", "F", "C", "O", "C", "H", "H", "F", "H", "H", "O", "H", "C"],
 "positions": [[-0.647, -1.799, -0.735], [-0.355, 1.87, -1.601], [1.145, 0.717, 2.346], [2.379, 0.304, 0.142], [-0.076, -0.826, 1.481], [-0.504, -0.071, 0.371], [-0.782, -0.716, -0.694], [-1.294, -0.036, -1.918], [3.545, -0.293, 1.85], [-1.356, 1.478, -1.799], [-2.271, 1.902, -0.81], [1.218, -0.341, 2.105], [-2.289, -0.438, -2.128], [-1.702, 1.9, -2.741], [2.463, -1.771, 0.71], [-0.66, -0.327, -2.759], [1.398, -0.918, 3.007], [-0.714, -1.734, 1.95], [-1.904, 1.621, 0.033], [2.406, -0.522, 1.192]]}

Bonds of each atom but hydrogen, with their lengths:
F4: C20 1.336
C5: N6 1.409, C12 1.516, O18 1.205
N6: C5 1.409, C7 1.276
C7: H1 1.092, N6 1.276, C8 1.491
C8: C7 1.491, C10 1.520, H13 1.093, H16 1.093
F9: C20 1.335
C10: H2 1.093, C8 1.520, O11 1.412, H14 1.089
O11: C10 1.412, H19 0.961
C12: H3 1.088, C5 1.516, H17 1.086, C20 1.509
F15: C20 1.340
O18: C5 1.205
C20: F4 1.336, F9 1.335, C12 1.509, F15 1.340

Double bonds: C5=O18, N6=C7

SMILES: O=C(CC(F)(F)F)/N=C/CCO

Atoms in the order of the SMILES: O18, C5, C12, C20, F4, F9, F15, N6, C7, C8, C10, O11


{"atoms": ["C", "C", "O", "C", "C", "C", "C", "C", "H", "C", "H", "H", "F", "H", "O", "C", "H", "H", "N", "C", "C", "H", "H", "H", "H"],
 "positions": [[1.531, -0.063, -0.413], [-1.216, -0.816, 1.795], [0.819, -1.442, -2.2], [-2.225, -0.938, -0.382], [-0.005, -2.065, -0.045], [2.991, 1.902, -0.562], [0.798, -1.215, -1.008], [-3.309, 0.243, 1.381], [1.483, 0.104, 0.656], [-2.286, -0.057, 2.259], [3.632, 2.489, -2.439], [-2.197, -1.276, -1.409], [-4.348, 0.973, 1.817], [-2.33, 0.298, 3.278], [3.001, 2.118, 0.634], [2.25, 0.762, -1.174], [2.292, 0.6, -2.244], [-0.408, -1.061, 2.47], [3.656, 2.678, -1.457], [-1.175, -1.267, 0.477], [-3.302, -0.183, 0.064], [-0.337, -2.952, -0.579], [0.634, -2.367, 0.785], [-4.122, 0.076, -0.588], [4.175, 3.465, -1.115]]}

Bonds of each atom but hydrogen, with their lengths:
C1: C7 1.489, H9 1.083, C16 1.333
C2: C10 1.392, H18 1.081, C20 1.394
O3: C7 1.214
C4: H12 1.082, C20 1.396, C21 1.389
C5: C7 1.515, C20 1.509, H22 1.087, H23 1.090
C6: O15 1.215, C16 1.491, N19 1.358
C7: C1 1.489, O3 1.214, C5 1.515
C8: C10 1.381, F13 1.343, C21 1.384
C10: C2 1.392, C8 1.381, H14 1.080
F13: C8 1.343
O15: C6 1.215
C16: C1 1.333, C6 1.491, H17 1.083
N19: C6 1.358, H11 1.000, H25 1.003
C20: C2 1.394, C4 1.396, C5 1.509
C21: C4 1.389, C8 1.384, H24 1.079

Double bonds: C1=C16, O3=C7, C6=O15
Aromatic bonds: C2:C10, C2:C20, C4:C20, C4:C21, C8:C10, C8:C21

SMILES: NC(=O)/C=C/C(=O)Cc1ccc(F)cc1

Atoms in the order of the SMILES: N19, C6, O15, C16, C1, C7, O3, C5, C20, C2, C10, C8, F13, C21, C4